Geometry (calculated, isolated molecules, Å, at the energy minimum):

C#C[C@@H]1N[C@@H](CN)N(C)[C@H](S(=O)(=O)N[C@@H]2CCCCO2)[C@H]1F, C13H23FN4O3S

Rotational constants (GHz): 0.424, 0.210, 0.174

45
C13H23FN4O3S
C -2.306 1.609 -2.980
C -1.475 1.731 -2.117
C -0.472 1.824 -1.057
N 0.878 1.778 -1.606
C 1.885 2.084 -0.599
C 2.168 3.581 -0.618
N 2.702 3.926 -1.927
N 1.435 1.668 0.737
C 2.443 1.789 1.781
C 0.629 0.493 0.759
S 1.518 -1.024 0.143
O 1.182 -1.227 -1.237
O 2.883 -0.871 0.541
N 0.997 -2.343 0.985
C -0.378 -2.789 1.025
C -0.925 -3.236 -0.320
C -2.386 -3.646 -0.159
C -3.175 -2.511 0.484
C -2.517 -2.108 1.788
O -1.153 -1.745 1.590
C -0.670 0.713 -0.019
F -1.658 1.107 0.872
H -3.035 1.519 -3.747
H -0.596 2.771 -0.530
H 1.044 0.866 -2.013
H 2.803 1.558 -0.886
H 2.917 3.825 0.134
H 1.244 4.107 -0.349
H 2.019 3.679 -2.631
H 2.872 4.919 -1.993
H 2.602 2.839 2.016
H 2.079 1.299 2.682
H 3.395 1.331 1.502
H 0.368 0.241 1.785
H 1.447 -2.347 1.890
H -0.386 -3.646 1.711
H -0.314 -4.061 -0.686
H -0.837 -2.425 -1.039
H -2.451 -4.535 0.476
H -2.807 -3.914 -1.127
H -3.200 -1.646 -0.182
H -4.206 -2.810 0.677
H -2.566 -2.936 2.507
H -2.988 -1.234 2.229
H -1.010 -0.203 -0.493

CC(=S)OCc1ccco1, C7H8O2S

Rotational constants (GHz): 2.319, 0.695, 0.615

18
C7H8O2S
C 2.538 -0.056 1.965
C 1.390 -0.729 1.279
S 0.261 -1.632 2.035
O 1.451 -0.478 -0.029
C 0.422 -1.006 -0.894
C -0.746 -0.105 -0.972
C -1.970 -0.107 -0.386
C -2.648 1.057 -0.865
C -1.779 1.676 -1.702
O -0.615 0.985 -1.785
H 3.472 -0.414 1.533
H 2.483 1.017 1.786
H 2.517 -0.258 3.029
H 0.908 -1.082 -1.862
H 0.121 -1.986 -0.534
H -2.328 -0.843 0.312
H -3.641 1.388 -0.620
H -1.836 2.572 -2.292

COC(=O)[C@@H](C)CCSC, C7H14O2S

Rotational constants (GHz): 1.342, 0.944, 0.688

24
C7H14O2S
C 0.846 -2.343 1.901
O -0.164 -1.372 1.617
C 0.284 -0.279 0.986
O 1.452 -0.078 0.751
C -0.824 0.707 0.702
C -0.747 1.802 1.768
C -0.683 1.301 -0.696
C -1.165 0.389 -1.817
S -0.336 -1.210 -1.949
C 1.313 -0.667 -2.427
H 0.337 -3.156 2.405
H 1.617 -1.916 2.537
H 1.297 -2.687 0.973
H -1.775 0.179 0.790
H -0.812 1.383 2.771
H 0.196 2.341 1.680
H -1.564 2.510 1.638
H -1.271 2.221 -0.741
H 0.359 1.584 -0.851
H -1.083 0.897 -2.779
H -2.218 0.140 -1.669
H 1.803 -0.147 -1.608
H 1.260 -0.035 -3.312
H 1.880 -1.563 -2.669

C#Cc1cocc1O, C6H4O2

Rotational constants (GHz): 3.764, 1.914, 1.269

12
C6H4O2
C -1.013 -2.489 0.731
C -0.514 -1.511 0.226
C 0.042 -0.308 -0.271
C 0.656 -0.056 -1.461
O 1.040 1.230 -1.537
C 0.668 1.842 -0.367
C 0.055 0.943 0.438
O -0.450 1.169 1.671
H -1.441 -3.366 1.148
H 0.874 -0.680 -2.307
H 0.905 2.883 -0.266
H -0.822 0.343 1.995